**Electron affinities of radicals, calculated (isolated molecules, 298.15 K, machine-learned potential, ±0.02 eV)**

radical,anion,electron affinity (eV)
C#CCC(=O)[CH]N,C#CCC(=O)[CH-]N,1.263
C#CCCC(=O)CC[NH],C#CCCC(=O)CC[NH-],1.314
C#CCC(=O)C[NH],C#CCC(=O)C[NH-],1.447
C=C(C)CC(=O)[CH]CC,C=C(C)CC(=O)[CH-]CC,1.837
C=C(C)[CH]C(=O)CCC,C=C(C)[CH-]C(=O)CCC,1.891
C#CCC(=O)[CH]C(C)C,C#CCC(=O)[CH-]C(C)C,1.966
C#CC[CH]C(=O)CCN,C#CC[CH-]C(=O)CCN,2.105
C#CCCC(=O)[CH]CN,C#CCCC(=O)[CH-]CN,2.156
C#C[CH]C(=O)CC(C)C,C#C[CH-]C(=O)CC(C)C,2.171
C#CCC(=O)[CH]Cl,C#CCC(=O)[CH-]Cl,2.242
C#C[CH]C(=O)CN,C#C[CH-]C(=O)CN,2.261
C#CCC(=O)[CH]Br,C#CCC(=O)[CH-]Br,2.285
C#CCCC(=O)[CH]CO,C#CCCC(=O)[CH-]CO,2.364
C#CC[CH]C(=O)CCO,C#CC[CH-]C(=O)CCO,2.408
O=C(Cl)[CH]S,O=C(Cl)[CH-]S,2.465
C#C[CH]C(=O)CBr,C#C[CH-]C(=O)CBr,2.476
C#C[CH]C(=O)CCl,C#C[CH-]C(=O)CCl,2.484
C#CCCC(=O)CC[O],C#CCCC(=O)CC[O-],2.493
[O]CCC(=O)Cl,O=C(Cl)CC[O-],2.534
C#C[CH]C(=O)CC(N)=O,C#C[CH-]C(=O)CC(N)=O,2.671
O=C(Cl)C[S],O=C(Cl)C[S-],2.782
O=C(Cl)[CH]CO,O=C(Cl)[CH-]CO,2.801
O=C(Cl)[CH]CF,O=C(Cl)[CH-]CF,2.938
C#CCC(=O)[CH]C(N)=O,C#CCC(=O)[CH-]C(N)=O,2.981
[C]#CCCC(=O)CCN,[C-]#CCCC(=O)CCN,3.225
[C]#CCC(=O)CC(C)C,[C-]#CCC(=O)CC(C)C,3.323
C#CCC(=O)CC([NH])=O,C#CCC(=O)CC([NH-])=O,3.369
[C]#CCC(=O)CN,[C-]#CCC(=O)CN,3.383
[C]#CCC(=O)CCl,[C-]#CCC(=O)CCl,3.451
[C]#CCC(=O)CBr,[C-]#CCC(=O)CBr,3.470
[C]#CCC(=O)CC(N)=O,[C-]#CCC(=O)CC(N)=O,3.515
[C]#CCCC(=O)CCO,[C-]#CCCC(=O)CCO,3.524